## Isomers of C12H18FN3O2, computed (gas phase, 298.15 K, ±0.012 eV)

isomer	ΔH relative to the lowest isomer listed (eV)
C[C@]12C[C@H](N)CCC[C@@]1(C(N)=O)[C@H](C#N)[C@@H](F)O2	0.128
C[C@]12C[C@H](N)CCC[C@]1(C(N)=O)[C@@H](C#N)[C@H](F)O2	0.108
C[C@]12C[C@H](N)CCC[C@@]1(C(N)=O)[C@H](C#N)[C@H](F)O2	0.095
C[C@]12C[C@H](N)CCC[C@@]1(C(N)=O)[C@@H](C#N)[C@H](F)O2	0.000